# Computed vibrations (gas phase, harmonic)

## CCO[C@@H]1CC[C@](S)(Oc2conn2)C1, C9H14N2O3S

Harmonic vibrations (cm^-1): 10, 32, 60, 70, 100, 132, 158, 178, 236, 245, 258, 301, 319, 338, 363, 380, 424, 468, 493, 609, 631, 654, 677, 707, 727, 756, 791, 801, 824, 852, 896, 912, 927, 974, 978, 1011, 1024, 1040, 1064, 1085, 1107, 1131, 1136, 1166, 1189, 1195, 1226, 1250, 1254, 1296, 1308, 1311, 1327, 1333, 1351, 1361, 1386, 1409, 1414, 1444, 1481, 1484, 1492, 1506, 1509, 1534, 1654, 2700, 2989, 3020, 3025, 3051, 3051, 3070, 3073, 3122, 3128, 3132, 3137, 3143, 3310
Zero-point energy: 608.4 kJ/mol
Entropy at 298.15 K (vibrations below 60 cm^-1 counted as 60): 511.4 J/(mol K)
Rotational constants (GHz): 1.441, 0.240, 0.231

## CS(=O)(=O)[C@@H](O)[C@@H](O)CF, C4H9FO4S

Harmonic vibrations (cm^-1): 54, 78, 138, 165, 188, 221, 234, 259, 289, 328, 377, 424, 466, 502, 513, 547, 612, 664, 771, 778, 880, 971, 978, 1046, 1076, 1108, 1134, 1149, 1161, 1245, 1254, 1281, 1327, 1349, 1358, 1378, 1428, 1437, 1453, 1462, 1466, 1528, 3068, 3073, 3080, 3109, 3141, 3170, 3199, 3692, 3733
Zero-point energy: 384.8 kJ/mol
Entropy at 298.15 K (vibrations below 60 cm^-1 counted as 60): 427.6 J/(mol K)
Rotational constants (GHz): 1.585, 0.988, 0.824